## Geometry (calculated, gas phase, Å, at the energy minimum)

12
C3H8Si
H -2.35 0.49 0.43
Si 1.57 0.66 -0.43
H -1.41 -1.75 -0.34
C -0.81 -0.88 -0.12
H 0.71 -1.56 -1.36
H 0.97 1.94 -0.85
H -1.65 -0.38 1.78
C -1.42 0.10 0.83
H 2.79 0.43 -1.24
H 1.97 0.78 0.99
C 0.40 -0.76 -0.69
H -0.76 0.95 1.03
SMILES: C/C=C\[SiH3]